Computed isomers of C11H17NOSi (gas phase, 298.15 K, from a machine-learned potential, ±1 kJ/mol):

{"isomer": "C[Si](C)(C)/C=N\\COc1ccccc1", "delta_h_relative_to_the_lowest_isomer_listed_kj_per_mol": 14.1}
{"isomer": "C[Si](C)(C)/C=N/COc1ccccc1", "delta_h_relative_to_the_lowest_isomer_listed_kj_per_mol": 0.0}